Computed bond dissociation enthalpy by substituent (gas phase, 298.15 K, ±1.9 kJ/mol)

substituent	molecule	product	bond dissociation enthalpy (kJ/mol)
bromo	CC#CCCBr	CC#C[CH]CBr + [H]	366.8
H	CC#CCC	CC#C[CH]C + [H]	369.7
chloro	CC#CCCCl	CC#C[CH]CCl + [H]	372.5
propargyl	C#CCCCC#CC	C#CCC[CH]C#CC + [H]	373.9
acetoxy	CC#CCCOC(C)=O	CC#C[CH]COC(C)=O + [H]	374.1
amino	CC#CCCN	CC#C[CH]CN + [H]	374.9